## Enthalpies of isomers, calculated (isolated molecules, 298.15 K)

### C15H19N5O (±4 kJ/mol)

isomer: ΔH relative to the lowest isomer listed (kJ/mol)
O=C(Nc1cncc(Cc2nc[nH]n2)c1)C1CCCCC1: 0
O=C(Nc1ccccc1NCC1CCCC1)c1ncn[nH]1: 9
N#C[C@H]1[C@@H]2CCCCCC[C@]12C#CCn1cnc(NO)n1: 481

### C11H10F4OS (±3 kJ/mol)

O=C(CCF)SCc1ccc(C(F)(F)F)cc1: 0
O=C(Cc1ccc(C(F)(F)F)cc1)SCCF: 2

### C12H15NO3Si (±3 kJ/mol)

C=C[C@H](OC/C=C/[SiH3])c1ccc([N+](=O)[O-])cc1: 0
C=C[C@H]([SiH3])OC/C=C/c1ccc([N+](=O)[O-])cc1: 7

### C7H8N2O (±0.8 kJ/mol)

CC(=O)/N=C/C=C/CC#N: 0
CC(=O)/N=C\C=C\CC#N: 8
CC(=O)/N=C/C=C\CC#N: 11
CC(=O)/N=C\C=C/CC#N: 20

### C6H11ClN2O2S (±0.9 kJ/mol)

NC(=O)[C@]1(Cl)CC[C@H](NO)SC1: 0
NC(=O)[C@]1(Cl)CC[C@@H](NO)SC1: 0

### C10H19NOS (±1 kJ/mol)

CO[C@H]1SCCN[C@@H]2CCCC[C@H]21: 0
CO[C@H]1SCCN[C@@H]2CCCC[C@@H]21: 11
CO[C@H]1SCCN[C@H]2CCCC[C@@H]12: 17
CO[C@H]1SCCN[C@H]2CCCC[C@H]12: 19